Vibrations of CC#CC1=CCC[C@@H]1C1CCC1, C12H16 (calculated, gas phase, harmonic):

Frequencies (harmonic, cm-1): 30, 53, 57, 88, 109, 148, 155, 249, 256, 295, 329, 376, 397, 470, 518, 556, 645, 666, 781, 792, 828, 844, 877, 912, 932, 938, 945, 960, 991, 1004, 1021, 1048, 1053, 1056, 1091, 1117, 1160, 1197, 1204, 1220, 1238, 1256, 1261, 1268, 1270, 1280, 1290, 1302, 1325, 1338, 1353, 1402, 1419, 1481, 1487, 1489, 1491, 1492, 1505, 1516, 1659, 2295, 2987, 3021, 3032, 3043, 3044, 3046, 3055, 3065, 3078, 3107, 3109, 3116, 3119, 3119, 3130, 3202
Zero-point energy: 6.699 eV
Entropy at 298.15 K (vibrations below 60 cm^-1 counted as 60): 466.8 J/(mol K)
Rotational constants (GHz): 0.953, 0.819, 0.454